Deprotonation enthalpy by substituent, calculated (isolated molecules, 298.15 K, ±0.5 kcal/mol)

substituent: molecule, product, deprotonation enthalpy (kcal/mol)
vinyl: C=CC(N)C(=O)NCF, C=CC([NH-])C(=O)NCF, 371.6
4-pyridyl: NC(C(=O)NCF)c1ccncc1, [NH-]C(C(=O)NCF)c1ccncc1, 363.1
cyclopropyl: NC(C(=O)NCF)C1CC1, [NH-]C(C(=O)NCF)C1CC1, 371.1
amino: NC(N)C(=O)NCF, [NH-]C(N)C(=O)NCF, 374.3
hydroxy: NC(O)C(=O)NCF, [NH-]C(O)C(=O)NCF, 371.4
cyano: N#CC(N)C(=O)NCF, N#CC([NH-])C(=O)NCF, 357.6
acetamido: CC(=O)NC(N)C(=O)NCF, CC(=O)NC([NH-])C(=O)NCF, 365.8
aminomethyl: NCC(N)C(=O)NCF, [NH-]C(CN)C(=O)NCF, 369.9
phenyl: NC(C(=O)NCF)c1ccccc1, [NH-]C(C(=O)NCF)c1ccccc1, 368.3
isopropyl: CC(C)C(N)C(=O)NCF, CC(C)C([NH-])C(=O)NCF, 374.0
trifluoromethyl: NC(C(=O)NCF)C(F)(F)F, [NH-]C(C(=O)NCF)C(F)(F)F, 361.3
carbamoyl: NC(=O)C(N)C(=O)NCF, [NH-]C(C(N)=O)C(=O)NCF, 367.5